Distorted molecules, calculated forces (kJ/mol/nm, ±9) and positions (nm). Atoms in the order of the SMILES, hydrogens last

# COC[C@@H](C#N)CCl

Energy above the relaxed shape: 135.9 kJ/mol

C1: force (-4187, -2086, 4282); at (0.1721, 0.1621, 0.0880)
O2: force (-519, 2786, -1956); at (0.1001, 0.0295, 0.0862)
C3: force (-703, -1836, 2416); at (-0.0243, 0.0589, 0.0161)
C4: force (4295, 1356, -1798); at (-0.0960, -0.0825, 0.0075)
C5: force (-8247, 696, -3225); at (-0.2202, -0.0685, -0.0512)
N6: force (5513, -514, 2138); at (-0.3331, -0.0569, -0.0970)
C7: force (-2097, -520, 1740); at (0.0000, -0.1705, -0.0840)
Cl8: force (204, 905, -1875); at (0.0211, -0.1124, -0.2411)
H9: force (364, -457, -1319); at (0.1156, 0.2285, 0.1617)
H10: force (544, 1247, -3205); at (0.1853, 0.2026, -0.0024)
H11: force (3297, -413, 1091); at (0.2519, 0.1338, 0.1422)
H12: force (145, 55, -292); at (-0.0854, 0.1223, 0.0823)
H13: force (406, -226, -52); at (-0.0169, 0.1061, -0.0818)
H14: force (62, -296, 1425); at (-0.1032, -0.1331, 0.0992)
H15: force (242, -588, -27); at (-0.0528, -0.2641, -0.0916)
H16: force (682, -108, 655); at (0.0952, -0.1808, -0.0394)

# CC(C)CC(=O)OCN

Energy above the relaxed shape: 71.6 kJ/mol

C1: force (461, 63, 3417); at (0.1631, 0.2414, 0.0974)
C2: force (-338, -2091, -383); at (0.1352, 0.0999, 0.0722)
C3: force (54, -1006, -789); at (0.2267, 0.0482, -0.0374)
C4: force (734, 335, -157); at (-0.0135, 0.0751, 0.0388)
C5: force (-610, -244, 1668); at (-0.0477, -0.0718, 0.0223)
O6: force (-753, 966, -1400); at (0.0074, -0.1619, 0.0850)
O7: force (1922, -402, 257); at (-0.1618, -0.0875, -0.0525)
C8: force (-4265, 3350, 1432); at (-0.2062, -0.2270, -0.0591)
N9: force (2430, -1261, -2417); at (-0.3312, -0.2256, -0.1317)
H10: force (-127, -40, -495); at (0.2664, 0.2592, 0.1299)
H11: force (-19, -56, -64); at (0.1034, 0.2767, 0.1827)
H12: force (-384, 1753, -2421); at (0.1348, 0.3000, 0.0196)
H13: force (159, 16, 130); at (0.1540, 0.0404, 0.1614)
H14: force (-144, 273, 32); at (0.2133, 0.0999, -0.1324)
H15: force (-400, 335, 332); at (0.2168, -0.0590, -0.0620)
H16: force (400, 375, 333); at (0.3312, 0.0561, -0.0126)
H17: force (-161, 260, -446); at (-0.0376, 0.1247, -0.0537)
H18: force (-33, -655, -187); at (-0.0743, 0.1257, 0.1159)
H19: force (2453, -1942, -1581); at (-0.1380, -0.2875, -0.1001)
H20: force (65, -634, 598); at (-0.2274, -0.2511, 0.0426)
H21: force (-332, -570, 880); at (-0.3109, -0.1889, -0.2270)
H22: force (-1114, 1173, 1258); at (-0.4009, -0.1680, -0.0969)

# C=C(CO/C=C\B(O)O)B(O)O

Energy above the relaxed shape: 91.5 kJ/mol

C1: force (-646, -1790, 2114); at (-0.1415, -0.1124, 0.2568)
C2: force (1824, 3463, -1848); at (-0.1423, -0.0757, 0.1322)
C3: force (-2559, 559, 1961); at (-0.1057, 0.0726, 0.0966)
O4: force (1141, -398, -794); at (-0.0097, 0.0933, -0.0005)
C5: force (1340, 576, -48); at (0.1163, 0.0571, 0.0384)
C6: force (-2927, 679, -1441); at (0.2237, 0.0776, -0.0410)
B7: force (2606, 48, -881); at (0.2095, 0.1407, -0.1873)
O8: force (-2442, 278, -358); at (0.3326, 0.1421, -0.2633)
O9: force (-1027, -740, 2221); at (0.0990, 0.1993, -0.2435)
B10: force (-1508, -2865, -624); at (-0.1545, -0.1683, 0.0135)
O11: force (1083, 1251, -1986); at (-0.2121, -0.2971, 0.0439)
O12: force (371, 532, 188); at (-0.1267, -0.1387, -0.1170)
H13: force (118, -466, -545); at (-0.1313, -0.0446, 0.3432)
H14: force (122, 983, 488); at (-0.1619, -0.2211, 0.2711)
H15: force (-294, -616, -851); at (-0.0774, 0.1294, 0.1906)
H16: force (561, -377, 441); at (-0.1963, 0.1229, 0.0544)
H17: force (-305, -250, -240); at (0.1274, 0.0265, 0.1424)
H18: force (1687, -434, 645); at (0.3147, 0.0442, -0.0057)
H19: force (322, -383, 1562); at (0.3134, 0.1729, -0.3562)
H20: force (1043, 295, -1585); at (0.0287, 0.1923, -0.1710)
H21: force (-42, 573, 1139); at (-0.2137, -0.3492, -0.0402)
H22: force (-468, -917, 443); at (-0.0829, -0.0524, -0.1338)

# N#C[C@@H]1COC(=O)[C@H]1c1ccncc1

Energy above the relaxed shape: 727.5 kJ/mol

N1: force (5915, 706, 269); at (0.2805, 0.1843, 0.0794)
C2: force (1860, -170, -5); at (0.1709, 0.1644, 0.0806)
C3: force (-6624, -4793, 9862); at (0.0433, 0.1595, 0.0694)
C4: force (605, -5241, -2640); at (-0.0441, 0.2126, 0.2073)
O5: force (2902, 160, -827); at (-0.1676, 0.1276, 0.2054)
C6: force (-10429, 4539, 6909); at (-0.1391, -0.0061, 0.1340)
O7: force (-1619, -2348, -416); at (-0.2293, -0.0781, 0.1479)
C8: force (15781, 92, -3089); at (-0.0271, -0.0106, 0.0785)
C9: force (-1280, 1111, 2320); at (-0.0041, -0.0817, -0.0525)
C10: force (-850, 4627, 7284); at (0.1199, -0.1456, -0.0865)
C11: force (6457, -4096, -3394); at (0.1212, -0.1872, -0.2075)
N12: force (-7388, 1918, -2015); at (0.0296, -0.2066, -0.2918)
C13: force (2288, 778, 1660); at (-0.0972, -0.1456, -0.2580)
C14: force (7790, -6425, -5787); at (-0.1193, -0.0694, -0.1294)
H15: force (-4056, 2929, -8555); at (0.0031, 0.1781, -0.0100)
H16: force (-597, 731, 375); at (0.0262, 0.1783, 0.2841)
H17: force (-564, 2288, 265); at (-0.0672, 0.3113, 0.1940)
H18: force (-1942, 950, -1692); at (0.0534, -0.0565, 0.1610)
H19: force (-2126, -916, -2313); at (0.2102, -0.1260, -0.0075)
H20: force (-912, 750, 572); at (0.2186, -0.2339, -0.2455)
H21: force (112, -557, -155); at (-0.1744, -0.1398, -0.3334)
H22: force (-5319, 2967, 1372); at (-0.2053, -0.0282, -0.1249)

# C=CC=C=CCC(N)=O

Energy above the relaxed shape: 20.3 kJ/mol

C1: force (966, -1144, 1047); at (-0.3243, 0.0781, -0.1842)
C2: force (-1307, -92, -122); at (-0.1988, 0.0512, -0.1405)
C3: force (-2630, 211, -769); at (-0.1645, -0.0646, -0.0593)
C4: force (1969, -328, 585); at (-0.0476, -0.0945, -0.0185)
C5: force (1472, -157, 948); at (0.0719, -0.1227, 0.0233)
C6: force (-753, 417, -746); at (0.1296, -0.0751, 0.1586)
C7: force (1160, 240, -622); at (0.2396, 0.0285, 0.1493)
N8: force (197, -870, 1867); at (0.2396, 0.1044, 0.0340)
O9: force (-893, 21, -505); at (0.3268, 0.0403, 0.2347)
H10: force (231, 143, -87); at (-0.4079, 0.0129, -0.1592)
H11: force (-239, 828, -624); at (-0.3435, 0.1653, -0.2396)
H12: force (481, 489, -225); at (-0.1187, 0.1171, -0.1639)
H13: force (-3, 35, -21); at (-0.2462, -0.1318, -0.0340)
H14: force (-389, 184, 145); at (0.1405, -0.1829, -0.0378)
H15: force (-174, -16, 30); at (0.0505, -0.0280, 0.2166)
H16: force (187, -479, 97); at (0.1680, -0.1555, 0.2185)
H17: force (829, 780, -22); at (0.3060, 0.1759, 0.0250)
H18: force (-1102, -263, -978); at (0.1739, 0.0917, -0.0365)

# COC(=O)[C@@H](c1ccccc1)[S@@](C)=O

Energy above the relaxed shape: 49.0 kJ/mol

C1: force (103, 145, -118); at (0.2515, 0.0384, 0.3097)
O2: force (-994, -807, 369); at (0.2110, 0.0744, 0.1769)
C3: force (5929, 6840, -6443); at (0.0872, 0.0198, 0.1457)
O4: force (-4802, -5499, 5246); at (0.0258, -0.0482, 0.2085)
C5: force (-390, -497, 656); at (0.0530, 0.0794, 0.0051)
C6: force (3, 116, -13); at (0.0057, -0.0187, -0.0984)
C7: force (14, 20, -30); at (-0.0485, -0.1433, -0.0669)
C8: force (-8, -29, 28); at (-0.0932, -0.2274, -0.1683)
C9: force (-2, 11, -27); at (-0.0858, -0.1879, -0.3013)
C10: force (10, -3, 24); at (-0.0326, -0.0634, -0.3333)
C11: force (-13, -24, -70); at (0.0130, 0.0204, -0.2323)
S12: force (87, -22, -59); at (-0.0743, 0.2121, 0.0317)
C13: force (2, 22, -4); at (-0.2119, 0.1097, 0.0843)
O14: force (-22, -26, 18); at (-0.0307, 0.2886, 0.1507)
H15: force (33, 16, 60); at (0.1790, 0.0759, 0.3814)
H16: force (49, -44, 45); at (0.2590, -0.0696, 0.3187)
H17: force (15, -22, 78); at (0.3480, 0.0852, 0.3240)
H18: force (70, -112, 236); at (0.1367, 0.1373, -0.0337)
H19: force (-27, -43, -22); at (-0.0553, -0.1741, 0.0363)
H20: force (0, -2, -4); at (-0.1342, -0.3241, -0.1428)
H21: force (-3, -1, 11); at (-0.1207, -0.2536, -0.3797)
H22: force (-1, 0, 0); at (-0.0261, -0.0318, -0.4364)
H23: force (-1, -11, 5); at (0.0550, 0.1170, -0.2573)
H24: force (4, -25, 11); at (-0.2901, 0.1806, 0.1109)
H25: force (-56, 17, -3); at (-0.1823, 0.0504, 0.1704)
H26: force (-4, -18, 2); at (-0.2445, 0.0471, 0.0016)